# Geometry and vibrations of Nc1cnnn1C(=O)c1cc(NO)c2nsc(C#CC=O)c2c1, C13H8N6O3S, computed (isolated molecules, Å, at the energy minimum)

Harmonic vibrations (cm^-1): 23, 28, 38, 40, 60, 73, 108, 113, 140, 144, 159, 193, 205, 222, 241, 258, 301, 308, 324, 344, 358, 389, 400, 413, 438, 452, 493, 528, 536, 546, 577, 590, 614, 648, 680, 688, 706, 716, 737, 769, 780, 788, 794, 854, 884, 887, 900, 915, 962, 969, 991, 1029, 1047, 1069, 1103, 1115, 1158, 1168, 1246, 1289, 1306, 1320, 1352, 1382, 1392, 1407, 1416, 1433, 1457, 1491, 1513, 1528, 1587, 1591, 1662, 1667, 1717, 1743, 2250, 3001, 3236, 3241, 3282, 3525, 3565, 3690, 3818
Zero-point energy: 130.3 kcal/mol
Entropy at 298.15 K (vibrations below 60 cm^-1 counted as 60): 622.2 J/(mol K)
Rotational constants (GHz): 0.240, 0.184, 0.107

31
C13H8N6O3S
N 4.080 -2.085 0.679
C 2.791 -2.522 0.561
C 2.257 -3.754 0.286
N 0.899 -3.633 0.194
N 0.541 -2.417 0.383
N 1.704 -1.685 0.601
C 1.705 -0.327 0.967
O 2.699 0.138 1.485
C 0.503 0.496 0.688
C 0.383 1.678 1.485
C -0.630 2.570 1.279
N -0.778 3.777 1.960
O -0.187 3.739 3.244
C -1.574 2.291 0.242
N -2.621 3.078 -0.033
S -3.459 2.427 -1.262
C -2.469 1.062 -1.489
C -2.709 0.071 -2.456
C -2.923 -0.785 -3.288
C -3.144 -1.840 -4.252
O -4.029 -1.808 -5.077
C -1.431 1.118 -0.552
C -0.374 0.205 -0.326
H 4.191 -1.251 1.233
H 4.751 -2.812 0.856
H 2.753 -4.698 0.154
H 1.110 1.855 2.261
H -1.755 4.021 2.071
H 0.443 4.463 3.218
H -2.445 -2.684 -4.185
H -0.283 -0.685 -0.926